Conformers, calculated (gas phase, atoms numbered as in the SMILES, hydrogens last, from a machine-learned potential, ±0.1 kcal/mol):

CN(C)/C=C\[C@@H]1C[C@H]1[Si](C)(C)C:

conformer: shape | energy above the lowest (kcal/mol)
1: C1-N2-C4-C5 -67°; C4-C5-C6-C7 -161°; C7-C8-Si9-C10 -77° | 0.00
2: C1-N2-C4-C5 4°; C4-C5-C6-C7 -169°; C7-C8-Si9-C10 -80° | 0.58
3: C1-N2-C4-C5 49°; C4-C5-C6-C7 125°; C7-C8-Si9-C10 174° | 1.33
4: C1-N2-C4-C5 -157°; C4-C5-C6-C7 -85°; C7-C8-Si9-C10 160° | 1.44
5: C1-N2-C4-C5 156°; C4-C5-C6-C7 -83°; C7-C8-Si9-C10 157° | 1.68

COC(=O)[C@@H]1C[C@@H]1/C=C/C(C)(C)C:

1: C1-O2-C3-O4 0°; O2-C3-C5-C6 -161°; C6-C7-C8-C9 149°; C8-C9-C10-C11 0° | 0.00
2: C1-O2-C3-O4 0°; O2-C3-C5-C6 -163°; C6-C7-C8-C9 151°; C8-C9-C10-C11 -119° | 0.01
3: C1-O2-C3-O4 0°; O2-C3-C5-C6 -159°; C6-C7-C8-C9 149°; C8-C9-C10-C11 -120° | 0.03
4: C1-O2-C3-O4 0°; O2-C3-C5-C6 -170°; C6-C7-C8-C9 17°; C8-C9-C10-C11 119° | 1.62
5: C1-O2-C3-O4 1°; O2-C3-C5-C6 -171°; C6-C7-C8-C9 -134°; C8-C9-C10-C11 1° | 2.49

COC(=O)[C@@H]1C[C@H]1/C=C/C(C)(C)C:

1: C1-O2-C3-O4 0°; O2-C3-C5-C6 -149°; C6-C7-C8-C9 -23°; C8-C9-C10-C11 121° | 0.00
2: C1-O2-C3-O4 0°; O2-C3-C5-C6 -146°; C6-C7-C8-C9 96°; C8-C9-C10-C11 -121° | 0.33
3: C1-O2-C3-O4 0°; O2-C3-C5-C6 32°; C6-C7-C8-C9 -25°; C8-C9-C10-C11 121° | 1.20
4: C1-O2-C3-O4 -1°; O2-C3-C5-C6 33°; C6-C7-C8-C9 97°; C8-C9-C10-C11 121° | 1.44

COC(=O)[C@@H]1C[C@@H]1/C=C/C1CC1:

1: C1-O2-C3-O4 0°; O2-C3-C5-C6 -161°; C6-C7-C8-C9 148°; C8-C9-C10-C11 91° | 0.00
2: C1-O2-C3-O4 0°; O2-C3-C5-C6 -173°; C6-C7-C8-C9 5°; C8-C9-C10-C11 141° | 0.57
3: C1-O2-C3-O4 1°; O2-C3-C5-C6 -173°; C6-C7-C8-C9 -123°; C8-C9-C10-C11 -19° | 2.34
4: C1-O2-C3-O4 -3°; O2-C3-C5-C6 8°; C6-C7-C8-C9 24°; C8-C9-C10-C11 93° | 2.64